Interaction energies of CC(C)/C=N/O and C=C (ethylene), H···C (computed, gas phase, molecules kept rigid in the shapes that they have in contact, zero with the same shapes far apart, machine-learned potential, ±0.4 kJ/mol)

| distance (Å) | energy (kJ/mol) |
| --- | --- |
| 2.03 | -7.3 |
| 2.23 | -15.0 |
| 2.43 | -16.8 |
| 2.63 | -15.8 |
| 2.83 | -13.8 |
| 3.13 | -10.4 |
| 3.43 | -7.5 |
| 3.93 | -4.3 |
| 4.43 | -2.5 |
| 5.43 | -0.9 |
| 6.43 | -0.4 |
| 8.43 | -0.1 |